# Bonds broken and formed, calculated (gas phase, 298.15 K, bond dissociation enthalpies in kJ/mol, ±2 kJ/mol)

C#CCCS(C)(=O)=O + water (O) → C#CCC(O)S(C)(=O)=O + hydrogen ([H][H]): ΔH 81 kJ/mol
  broken: C-H in C#CCCS(C)(=O)=O 426, O-H in water (O) 496
  formed: C-O in C#CCC(O)S(C)(=O)=O 406, H-H in hydrogen ([H][H]) 435